Deprotonation enthalpies, calculated (isolated molecules, 298.15 K, ±0.02 eV)

C[N+]([O-])=CS:

ion formed: atom | deprotonation enthalpy (eV)
- C[N+]([O-])=C[S-]: S | 14.447

C#CC(N)CC(C)=O:

- C#CC(N)[CH-]C(C)=O: C | 15.526
- C#CC(N)CC([CH2-])=O: C | 15.673
- [C-]#CC(N)CC(C)=O: C | 16.129
- C#CC([NH-])CC(C)=O: N | 16.523

FC(F)C1NC1C(F)F:

- FC(F)C1[N-]C1C(F)F: N | 15.814

NS(=O)(=O)CCCl:

- [NH-]S(=O)(=O)CCCl: N | 14.652